Condensation of the acid with methylamine with CN by substituent, calculated (isolated molecules, 298.15 K, from a machine-learned potential, ±2 kJ/mol)

| substituent | molecule | product | reaction enthalpy (kJ/mol) |
| --- | --- | --- | --- |
| H | NC(CF)C(=O)O | CNC(=O)C(N)CF + O | -39.1 |
| propynyl | CC#CNC(CF)C(=O)O | CC#CNC(CF)C(=O)NC + O | -42.1 |
| phenyl | O=C(O)C(CF)Nc1ccccc1 | CNC(=O)C(CF)Nc1ccccc1 + O | -45.3 |
| 2-hydroxyethyl | O=C(O)C(CF)NCCO | CNC(=O)C(CF)NCCO + O | -38.7 |
| nitro | O=C(O)C(CF)N[N+](=O)[O-] | CNC(=O)C(CF)N[N+](=O)[O-] + O | -42.3 |
| cyanomethyl | N#CCNC(CF)C(=O)O | CNC(=O)C(CF)NCC#N + O | -42.9 |